## Calculated torsional profiles (isolated molecules, the rest relaxed at each angle, atoms numbered as in the SMILES, hydrogens last, from a machine-learned potential, ±0.4 kJ/mol)

### N[C@@H]1CO1

H5-N1-C2-C3 angle (degrees),relative energy (kJ/mol)
-150,13.9
-120,12.7
-90,13.1
-60,17.4
-30,16.1
0,5.4
30,0.0
60,5.8
90,15.1
120,15.8
150,13.3
180,13.0

### C[S@@](=O)[C@@H]1CN1

C1-S2-C4-C5 angle (degrees),relative energy (kJ/mol)
-150,14.3
-120,7.9
-90,5.2
-60,16.9
-30,29.3
0,18.6
30,8.2
60,8.6
90,12.8
120,5.0
150,0.0
180,7.5

### N#CCC(F)F

C2-C3-C4-F5 angle (degrees),relative energy (kJ/mol)
-150,4.9
-120,10.8
-90,4.1
-60,0.2
-30,10.0
0,18.1
30,10.0
60,0.2
90,4.1
120,10.8
150,4.9
180,0.0